Reaction thermochemistry, computed (isolated molecules, 298.15 K, from a machine-learned potential, ±2 kJ/mol):

| reaction | ΔH (kJ/mol) |
| --- | --- |
| C=CCC(Cl)Cl + O (water) → C=CCC(O)Cl + Cl (hydrogen chloride) | -8 |
| C=CCC(Cl)Cl + ClCl (chlorine) → C=CCC(Cl)(Cl)Cl + Cl (hydrogen chloride) | -100 |
| CC(=O)C(Cl)Cl + CO (methanol) → COC(C)(O)C(Cl)Cl | -46 |
| CC(=O)C(Cl)Cl + C (methane) → CC (ethane) + O=CC(Cl)Cl | 44 |